Bonds broken and formed (calculated, isolated molecules, 298.15 K, bond dissociation enthalpies in kJ/mol, ±2 kJ/mol)

NC(=O)c1ccc(-c2ccccc2)[nH]1 + CCl (chloromethane) → CC(N)=O (acetamide) + Clc1ccc(-c2ccccc2)[nH]1
Broken: C-C in NC(=O)c1ccc(-c2ccccc2)[nH]1 472, C-Cl in CCl (chloromethane) 350
Formed: C-C in CC(N)=O (acetamide) 367, C-Cl in Clc1ccc(-c2ccccc2)[nH]1 426
ΔH = 822 - 793 = 29 kJ/mol

NCc1ccc(C(N)=O)[nH]1 + N (ammonia) → NC(=O)c1ccc(N)[nH]1 + CN (methylamine)
Broken: C-C in NCc1ccc(C(N)=O)[nH]1 437, N-H in N (ammonia) 449
Formed: C-N in NC(=O)c1ccc(N)[nH]1 457, C-H in CN (methylamine) 388
ΔH = 886 - 845 = 41 kJ/mol